**Effects of one substituent (calculated, isolated molecules, 298.15 K, ±0.02 eV)**

Deprotonation enthalpy:

substituent,molecule,product,deprotonation enthalpy (eV)
acetyl,CC(=O)CCCCCC(=O)O,CC(=O)[CH-]CCCCC(=O)O,14.809
formyl,O=CCCCCCC(=O)O,O=C[CH-]CCCCC(=O)O,14.821
nitro,O=C(O)CCCCC[N+](=O)[O-],O=C(O)CCCC[CH-][N+](=O)[O-],15.295
methylsulfonyl,CS(=O)(=O)CCCCCC(=O)O,CS(=O)(=O)[CH-]CCCCC(=O)O,15.645
methoxycarbonyl,COC(=O)CCCCCC(=O)O,COC(=O)[CH-]CCCCC(=O)O,15.855

Oxidation of the C(=O)-H group with hydrogen peroxide with OO:

substituent,molecule,product,reaction enthalpy (eV)
H,O=CCCCCO,O=C(O)CCCCO + O,-3.933
methoxy,COC(CC=O)CCO,COC(CCO)CC(=O)O + O,-3.865
dimethylphosphino,CP(C)C(CC=O)CCO,CP(C)C(CCO)CC(=O)O + O,-3.845
trifluoromethoxy,O=CCC(CCO)OC(F)(F)F,O=C(O)CC(CCO)OC(F)(F)F + O,-3.813
methyl,CC(CC=O)CCO,CC(CCO)CC(=O)O + O,-3.790

Proton affinity:

substituent,molecule,product,proton affinity (eV)
cyano,C=CC(OC(=O)CC#N)SC,C=CC(OC(=[OH+])CC#N)SC,8.264
methylthio,C=CC(OC(=O)CSC)SC,C=CC(OC(=[OH+])CSC)SC,8.742
isopropyl,C=CC(OC(=O)CC(C)C)SC,C=CC(OC(=[OH+])CC(C)C)SC,8.839
dimethylphosphino,C=CC(OC(=O)CP(C)C)SC,C=CC(OC(=[OH+])CP(C)C)SC,9.021
4-methoxyphenyl,C=CC(OC(=O)Cc1ccc(OC)cc1)SC,C=CC(OC(=[OH+])Cc1ccc(OC)cc1)SC,9.060